## Geometry (calculated, isolated molecules, Å, at the energy minimum)

29
C7H11N7O4
C -0.804 -1.247 -0.734
N 4.418 -0.871 3.192
N 1.576 0.990 2.731
N 1.833 1.711 1.553
H 1.028 3.573 2.168
C -1.792 -1.442 -1.612
H 2.764 3.323 2.463
H 1.230 1.883 -0.447
H -2.173 -3.382 -0.879
H -3.615 -2.562 -1.508
H -1.528 0.427 -2.435
H -2.438 -3.218 -2.624
N 2.222 -1.180 3.460
N 0.457 0.195 0.494
H 2.186 3.615 0.817
H -0.497 -1.971 0.002
N 3.854 0.183 2.802
O -3.847 -1.263 -3.725
H 0.630 0.617 2.739
C 2.499 -0.010 2.970
C -3.059 -0.389 -3.457
H -3.740 0.754 -4.754
N -2.083 -0.408 -2.516
O -3.033 0.805 -4.103
C -2.551 -2.726 -1.660
O 3.451 -1.754 3.627
O -0.075 -0.076 -0.782
C 1.138 1.277 0.448
C 1.949 3.144 1.769
SMILES: C/C(=C/O/N=C/N(C)Nc1nnon1)NC(=O)O

29
C7H11N7O4
N -1.267 0.197 3.100
N -3.114 1.071 1.841
H 1.551 -1.825 -1.858
O -3.784 -0.754 0.946
H 0.332 -2.587 3.870
O 0.864 3.144 -2.390
N 0.352 -0.007 0.992
C -0.552 -1.954 3.862
H 2.719 -1.234 -3.043
H 1.024 3.925 -4.522
O 1.269 -0.304 -0.040
C 1.122 0.628 -1.045
N 1.353 1.141 -3.395
O 1.207 2.985 -4.616
H 1.541 0.752 -4.301
H 1.035 -1.483 -3.513
N -2.681 -1.108 1.682
C -2.301 0.017 2.205
H 0.868 1.627 -0.739
H -0.780 -1.653 4.880
N -3.998 0.597 1.084
C 1.685 -1.156 -2.700
N -0.251 -0.761 3.089
C 1.117 2.474 -3.362
H 1.152 -1.718 1.858
H -0.893 1.135 3.056
C 1.357 0.247 -2.304
H -1.392 -2.513 3.447
C 0.463 -0.883 1.914
SMILES: C/C(=C\O/N=C/N(C)Nc1nnon1)NC(=O)O

32
C11H12N2O5S2
C 2.174 -1.466 -1.730
C 1.554 2.233 -1.846
C 0.154 0.275 -1.093
S -1.459 -1.773 -0.310
C -1.012 -3.481 -0.196
C 2.373 -0.113 -1.933
H -2.290 3.620 0.821
C 1.348 0.772 -1.611
O 2.564 2.667 -2.344
H 0.725 2.894 -1.560
H 3.302 0.272 -2.327
H 0.754 0.491 3.245
N -0.046 -3.801 0.929
C 0.026 0.409 2.440
H -3.191 2.426 -0.142
O 0.277 -2.930 1.713
H -0.968 0.241 2.845
C -2.484 2.559 0.675
H 2.949 -2.185 -1.955
H -1.910 -4.055 0.015
O -0.397 2.967 2.549
H -1.858 1.048 -1.429
N 1.031 -1.971 -1.247
O 1.327 2.120 0.976
S 0.055 1.970 1.624
H -0.522 -3.842 -1.093
H 0.306 -0.383 1.750
H -2.931 2.190 1.597
O 0.327 -4.960 0.952
C -1.023 1.102 -0.736
C 0.060 -1.121 -0.954
C -1.214 1.827 0.373
SMILES: C/C(=C/c1c(C=O)ccnc1SC[N+](=O)[O-])S(C)(=O)=O

27
C10H11N5S
N -0.740 -1.092 2.382
N -1.551 -1.174 3.388
H 3.313 1.056 -3.107
C -2.723 -0.459 3.350
H -0.025 0.827 -2.815
H 1.907 0.473 -4.015
C -2.597 1.212 0.206
C -1.079 -0.300 1.326
C 2.536 0.290 -3.147
N -0.192 -0.275 0.304
H 3.036 -0.672 -3.267
H 2.148 0.429 0.228
H 3.572 0.218 -0.798
C -0.483 0.481 -0.738
H 1.631 -1.813 -0.107
C 2.540 -0.099 -0.644
N 2.533 -1.555 -0.490
C -2.290 0.414 1.335
C 0.434 0.536 -1.877
H 3.225 -1.825 0.197
C -1.700 1.236 -0.817
H -1.886 1.827 -1.704
H -3.523 1.768 0.189
H -2.936 -1.471 5.366
S -3.767 -0.631 4.742
N -3.133 0.328 2.384
C 1.752 0.271 -1.873
SMILES: C/C(=C/c1ccc2nc(S)nnc2n1)CN

27
C10H11N5S
N 0.513 2.978 0.763
N 0.494 -4.313 -0.465
H 2.650 -0.749 0.708
C -0.342 1.976 0.412
H 2.073 -3.510 -1.547
H -3.616 1.340 -0.239
C -2.558 1.162 -0.113
C 1.621 -3.398 -0.558
C -1.714 2.240 0.251
H 0.781 -5.243 -0.736
H 2.422 -3.612 0.163
H 0.171 -4.374 0.492
N 0.222 0.757 0.244
H -0.653 6.476 1.338
C 1.252 -1.949 -0.384
H -2.582 -0.918 -0.563
S -1.875 6.006 1.063
H 2.248 -0.099 -0.856
N 0.038 4.169 0.949
C -0.572 -0.239 -0.102
C 2.432 -1.027 -0.324
C -0.039 -1.584 -0.295
H 3.312 -1.521 -0.737
N -2.206 3.480 0.446
C -1.308 4.375 0.785
C -1.986 -0.060 -0.285
H -0.779 -2.366 -0.408
SMILES: C/C(=C\c1ccc2nc(S)nnc2n1)CN

35
C14H19NO
H 1.058 1.067 1.966
H -1.150 0.283 1.225
H -1.170 1.739 -0.387
C -1.099 -2.184 2.391
O -1.412 -3.570 2.337
H 0.214 -2.405 0.737
C -0.008 3.738 -3.717
H -1.439 -2.000 0.285
N 0.241 3.024 -4.819
H 0.441 1.124 -5.573
H 1.158 -0.215 4.112
H 0.810 -1.575 -1.578
C 0.256 1.697 -4.673
C -0.446 1.202 -0.991
C 0.141 0.126 -0.441
C -0.265 -0.301 0.949
H 0.848 -2.509 3.191
H 1.954 -1.013 -0.377
H -0.491 0.198 3.683
H -2.001 -1.612 2.645
C 0.046 1.042 -3.466
C 0.819 0.002 1.990
H -0.436 3.817 -1.619
H 0.042 -0.037 -3.439
C -0.195 1.791 -2.313
H 1.737 -0.104 -1.873
C -0.021 -1.886 3.420
H -0.371 -2.167 4.416
H -1.676 -3.853 3.215
H -0.029 4.813 -3.843
C 1.220 -0.678 -1.109
C 0.368 -0.411 3.387
H 1.735 -0.538 1.736
C -0.235 3.179 -2.468
C -0.645 -1.783 1.002
SMILES: C/C(=C\c1ccncc1)[C@@H]1CCC[C@H](O)C1